# Computed geometry and vibrations (isolated molecules, Å, at the energy minimum)

## CC[C@H]1CO[C@@H](C(=O)OC)C1, C8H14O3

Harmonic vibrations (cm^-1): 28, 39, 80, 131, 149, 160, 197, 230, 259, 278, 342, 375, 407, 427, 578, 706, 715, 766, 791, 855, 879, 950, 962, 964, 1004, 1017, 1046, 1054, 1104, 1144, 1162, 1174, 1185, 1212, 1221, 1243, 1256, 1291, 1300, 1315, 1330, 1368, 1377, 1402, 1415, 1419, 1479, 1494, 1496, 1501, 1509, 1510, 1514, 1525, 1810, 3015, 3023, 3036, 3037, 3049, 3065, 3066, 3097, 3109, 3117, 3120, 3129, 3148, 3181
Zero-point energy: 136.3 kcal/mol
Entropy at 298.15 K (vibrations below 60 cm^-1 counted as 60): 448.3 J/(mol K)
Rotational constants (GHz): 2.055, 0.607, 0.538

25
CC[C@H]1CO[C@@H](C(=O)OC)C1
C -2.99 1.45 -0.36
C -1.61 1.63 -0.99
C -0.90 0.31 -1.24
C 0.47 0.45 -1.88
O 1.11 -0.80 -1.64
C 0.74 -1.23 -0.35
C 1.82 -0.89 0.66
O 2.58 0.03 0.58
O 1.77 -1.74 1.70
C 2.70 -1.44 2.75
C -0.57 -0.49 0.02
H -3.48 2.41 -0.21
H -2.91 0.96 0.61
H -3.63 0.84 -0.99
H -1.71 2.17 -1.93
H -0.98 2.24 -0.34
H -1.52 -0.31 -1.90
H 0.45 0.61 -2.95
H 1.04 1.26 -1.40
H 0.61 -2.31 -0.37
H 3.71 -1.49 2.37
H 2.51 -0.45 3.16
H 2.53 -2.20 3.51
H -1.35 -1.19 0.31
H -0.40 0.19 0.86

## CC[C@H]1CO[C@H](C(C)(C)C)C1, C10H20O

Harmonic vibrations (cm^-1): 39, 74, 120, 124, 192, 217, 233, 255, 261, 265, 285, 319, 341, 383, 396, 427, 464, 509, 597, 707, 746, 786, 861, 889, 929, 951, 953, 962, 966, 985, 1002, 1026, 1045, 1049, 1084, 1108, 1121, 1154, 1172, 1206, 1249, 1258, 1268, 1288, 1306, 1311, 1319, 1340, 1366, 1384, 1387, 1400, 1403, 1416, 1418, 1429, 1484, 1492, 1494, 1496, 1499, 1508, 1512, 1514, 1514, 1523, 1529, 2970, 2985, 3019, 3026, 3028, 3030, 3032, 3036, 3048, 3061, 3097, 3099, 3102, 3104, 3106, 3109, 3115, 3118, 3120, 3130
Zero-point energy: 179.6 kcal/mol
Entropy at 298.15 K (vibrations below 60 cm^-1 counted as 60): 455.3 J/(mol K)
Rotational constants (GHz): 1.994, 0.653, 0.572

31
CC[C@H]1CO[C@H](C(C)(C)C)C1
C -2.02 1.39 -2.77
C -0.98 0.28 -2.87
C -0.58 -0.28 -1.51
C 0.46 -1.38 -1.57
O 0.96 -1.48 -0.25
C 1.03 -0.15 0.30
C 0.67 -0.21 1.79
C -0.77 -0.67 1.99
C 1.61 -1.20 2.47
C 0.87 1.17 2.40
C 0.12 0.72 -0.59
H -1.64 2.24 -2.21
H -2.92 1.02 -2.27
H -2.31 1.75 -3.76
H -1.36 -0.53 -3.50
H -0.08 0.67 -3.37
H -1.47 -0.67 -1.01
H 0.06 -2.36 -1.85
H 1.26 -1.11 -2.27
H 2.06 0.20 0.22
H -1.49 0.03 1.56
H -0.99 -0.74 3.06
H -0.93 -1.65 1.55
H 1.40 -1.24 3.54
H 1.49 -2.20 2.06
H 2.65 -0.90 2.34
H 1.90 1.51 2.26
H 0.21 1.92 1.96
H 0.68 1.14 3.47
H 0.72 1.41 -1.18
H -0.58 1.32 -0.00

## CC[C@H]1CO[C@@H](C(C)=O)C1, C8H14O2

Harmonic vibrations (cm^-1): 38, 54, 101, 116, 152, 196, 210, 251, 266, 386, 414, 449, 515, 572, 590, 671, 783, 806, 890, 900, 951, 964, 983, 1001, 1018, 1040, 1059, 1100, 1146, 1159, 1174, 1208, 1255, 1266, 1275, 1302, 1329, 1339, 1353, 1365, 1385, 1395, 1417, 1420, 1467, 1476, 1493, 1498, 1510, 1514, 1531, 1773, 2983, 3021, 3026, 3037, 3038, 3050, 3057, 3068, 3105, 3111, 3119, 3121, 3131, 3169
Zero-point energy: 132.3 kcal/mol
Entropy at 298.15 K (vibrations below 60 cm^-1 counted as 60): 430.9 J/(mol K)
Rotational constants (GHz): 3.147, 0.687, 0.643

24
CC[C@H]1CO[C@@H](C(C)=O)C1
C 1.75 0.58 -2.74
C 0.51 0.92 -1.92
C 0.04 -0.23 -1.05
C 1.04 -0.67 0.01
O 0.28 -1.34 1.01
C -1.09 -0.98 0.91
C -1.63 -0.45 2.23
C -0.65 0.16 3.18
O -2.82 -0.51 2.45
C -1.17 0.09 -0.18
H 1.56 -0.28 -3.39
H 2.05 1.42 -3.37
H 2.59 0.33 -2.10
H 0.73 1.78 -1.27
H -0.30 1.23 -2.58
H -0.20 -1.09 -1.68
H 1.80 -1.36 -0.35
H 1.54 0.21 0.44
H -1.68 -1.86 0.64
H 0.01 -0.62 3.57
H -0.02 0.88 2.67
H -1.19 0.64 4.00
H -1.04 1.09 0.26
H -2.12 0.07 -0.71

## CC[C@H]1CO[C@@H](C(C)C)C1, C9H18O

Harmonic vibrations (cm^-1): 41, 67, 85, 124, 170, 212, 229, 238, 249, 315, 359, 383, 414, 453, 471, 575, 660, 786, 842, 891, 901, 921, 933, 966, 972, 991, 1008, 1021, 1059, 1099, 1114, 1142, 1170, 1177, 1196, 1207, 1217, 1258, 1275, 1307, 1314, 1324, 1352, 1359, 1372, 1385, 1403, 1414, 1418, 1418, 1424, 1490, 1495, 1496, 1499, 1508, 1511, 1514, 1521, 1533, 2960, 3002, 3015, 3021, 3023, 3028, 3029, 3032, 3037, 3061, 3079, 3098, 3103, 3110, 3112, 3116, 3119, 3136
Zero-point energy: 162.0 kcal/mol
Entropy at 298.15 K (vibrations below 60 cm^-1 counted as 60): 440.7 J/(mol K)
Rotational constants (GHz): 2.582, 0.717, 0.591

28
CC[C@H]1CO[C@@H](C(C)C)C1
C -0.12 -2.78 2.33
C -0.53 -1.32 2.48
C -0.90 -0.67 1.16
C -1.34 0.78 1.28
O -1.07 1.40 0.03
C -0.29 0.53 -0.79
C 0.77 1.34 -1.52
C 0.13 2.43 -2.36
C 1.63 0.43 -2.39
C 0.23 -0.55 0.15
H -0.92 -3.36 1.87
H 0.77 -2.87 1.71
H 0.10 -3.23 3.30
H 0.28 -0.75 2.94
H -1.38 -1.25 3.16
H -1.72 -1.24 0.69
H -2.39 0.90 1.52
H -0.75 1.29 2.06
H -0.95 0.07 -1.54
H 1.40 1.80 -0.76
H -0.50 3.08 -1.75
H 0.89 3.04 -2.85
H -0.49 1.99 -3.15
H 1.02 -0.11 -3.11
H 2.17 -0.31 -1.79
H 2.37 1.01 -2.94
H 0.46 -1.48 -0.37
H 1.14 -0.19 0.65